Computed enthalpies of homolysis of O=CCO[N+](=O)[O-] (gas phase, 298.15 K, some bonds left out, machine-learned potential, ±1.8 kJ/mol):

bond	radicals formed	enthalpy of homolysis (kJ/mol)
C-C	[CH]=O + [CH2]O[N+](=O)[O-]	335.1
C-O	[CH2]C=O + [O][N+](=O)[O-]	302.0
C-H	O=[C]CO[N+](=O)[O-] + [H]	375.7
N-O	[O]CC=O + O=[N+][O-]	167.0